Computed enthalpies of isomers (gas phase, 298.15 K)

**C18H28N2OSSi (±0.3 kcal/mol)**

isomer: relative enthalpy (kcal/mol)
CN(C)C[Si](C)(C)c1ccc(/C=C/NC(=O)[C@H]2CCSC2)cc1: 1.9
CN(C)C[Si](C)(C)c1ccc(/C=C\NC(=O)[C@H]2CCSC2)cc1: 0.0

**C14H21N3O5S (±0.3 kcal/mol)**

C[C@H]1N[C@@H](NCO)[C@@H](NC(=O)c2ccccc2S(C)(=O)=O)CO1: 0.0
C[C@H]1N[C@H](NCO)[C@@H](NC(=O)c2ccccc2S(C)(=O)=O)CO1: 0.5
C[C@H]1N[C@@H](NCO)[C@H](NC(=O)c2ccccc2S(C)(=O)=O)CO1: 5.7
C[C@H]1N[C@H](NCO)[C@H](NC(=O)c2ccccc2S(C)(=O)=O)CO1: 4.0

**C11H12O3 (±0.6 kcal/mol)**

CCCOC(=O)c1cccc(C=O)c1: 6.4
O=C(OCO)c1cccc(C2CC2)c1: 21.0
COC(=O)CC(=O)c1cccc(C)c1: 5.6
CCOC(=O)c1cccc(C(C)=O)c1: 0.0
O=C(OCC1CC1)c1cccc(O)c1: 24.0
C=CCOC(=O)c1cccc(CO)c1: 24.1
CCc1cccc(C(=O)OCC=O)c1: 11.4
C=CCOC(=O)c1cccc(OC)c1: 29.8
CC(=O)OCC(=O)c1cccc(C)c1: 3.4
CCC(=O)c1cccc(C(=O)OC)c1: 2.9
COCC(=O)c1cccc(C(C)=O)c1: 25.7
CC(=O)CC(=O)c1cccc(CO)c1: 15.6

**C17H17N (±0.3 kcal/mol)**

C1=C[C@H](c2ccccc2)[C@H](c2ccncc2)CC1: 1.0
C1=C[C@H](c2ccccc2)[C@@H](c2ccncc2)CC1: 0.0